Electron affinities of radicals, computed (isolated molecules, 298.15 K, ±0.5 kcal/mol):

| radical | anion | electron affinity (kcal/mol) |
| --- | --- | --- |
| CS(=O)[C](O)CC=O | CS(=O)[C-](O)CC=O | 35.9 |
| [CH2]S(=O)C(O)CC=O | [CH2-]S(=O)C(O)CC=O | 55.8 |
| CS(=O)C(O)[CH]C=O | CS(=O)C(O)[CH-]C=O | 64.3 |